A molecule relaxed and distorted: computed positions (Å); atoms in the order of the SMILES, hydrogens last

C=CCCC(=O)C[C@@H](O)C(F)(F)F

Relaxed:
atom	x (Å)	y (Å)	z (Å)
C1	1.612	-3.454	1.687
C2	0.625	-2.673	1.251
C3	-0.007	-1.591	2.071
C4	0.277	-0.200	1.510
C5	-0.408	0.078	0.195
O6	-1.276	-0.648	-0.249
C7	0.017	1.332	-0.535
C8	-0.761	1.515	-1.826
O9	-2.138	1.661	-1.597
C10	-0.310	2.766	-2.554
F11	-0.956	2.928	-3.704
F12	1.001	2.684	-2.834
F13	-0.492	3.867	-1.823
H14	2.005	-3.352	2.691
H15	2.046	-4.218	1.059
H16	0.244	-2.802	0.244
H17	0.370	-1.642	3.093
H18	-1.087	-1.737	2.106
H19	1.350	-0.039	1.388
H20	-0.068	0.574	2.202
H21	1.091	1.274	-0.728
H22	-0.143	2.190	0.123
H23	-0.558	0.681	-2.503
H24	-2.437	0.808	-1.267

283 meV higher:
atom	x (Å)	y (Å)	z (Å)
C1	1.622	-3.402	1.676
C2	0.622	-2.651	1.254
C3	0.010	-1.571	2.083
C4	0.281	-0.176	1.532
C5	-0.392	0.084	0.217
O6	-1.270	-0.648	-0.212
C7	0.003	1.372	-0.532
C8	-0.781	1.508	-1.852
O9	-2.141	1.659	-1.616
C10	-0.301	2.764	-2.543
F11	-0.948	2.936	-3.716
F12	0.993	2.680	-2.864
F13	-0.516	3.889	-1.826
H14	1.996	-3.381	2.701
H15	2.036	-4.228	1.064
H16	0.235	-2.808	0.213
H17	0.387	-1.634	3.082
H18	-1.078	-1.757	2.088
H19	1.364	-0.047	1.389
H20	-0.049	0.578	2.181
H21	1.086	1.306	-0.708
H22	-0.119	2.202	0.098
H23	-0.550	0.667	-2.445
H24	-2.435	0.800	-1.299